Calculated vibrations (gas phase, harmonic)

COC(=O)/C=N/CC1CC1, C7H11NO2:

Frequencies (harmonic, cm-1): 32, 51, 85, 101, 158, 160, 216, 265, 318, 350, 376, 441, 556, 722, 748, 781, 818, 850, 882, 924, 960, 969, 1041, 1052, 1064, 1079, 1082, 1138, 1186, 1189, 1201, 1222, 1224, 1277, 1338, 1351, 1366, 1431, 1474, 1482, 1496, 1497, 1507, 1521, 1703, 1778, 2976, 3058, 3066, 3076, 3142, 3148, 3149, 3182, 3184, 3230, 3243
Zero-point energy: 460 kJ/mol
Entropy at 298.15 K (vibrations below 60 cm^-1 counted as 60): 431.6 J/(mol K)
Rotational constants (GHz): 3.611, 0.519, 0.507

C=Cc1ccc(C(=O)O)s1, C7H6O2S:

Frequencies (harmonic, cm-1): 58, 84, 123, 127, 216, 268, 344, 432, 449, 510, 548, 592, 593, 677, 694, 720, 766, 770, 834, 919, 926, 1004, 1005, 1052, 1096, 1218, 1235, 1258, 1320, 1351, 1396, 1450, 1505, 1570, 1674, 1788, 3151, 3168, 3214, 3239, 3250, 3780
Zero-point energy: 301 kJ/mol
Entropy at 298.15 K (vibrations below 60 cm^-1 counted as 60): 402.4 J/(mol K)
Rotational constants (GHz): 3.135, 0.709, 0.578

COc1c(Cc2nc(Cl)co2)nnnc1C(F)(F)F, C9H6ClF3N4O2:

Frequencies (harmonic, cm-1): 23, 29, 36, 62, 85, 117, 141, 160, 177, 185, 213, 228, 274, 287, 307, 325, 356, 375, 416, 481, 516, 521, 555, 592, 627, 634, 643, 675, 695, 749, 758, 773, 838, 883, 922, 958, 980, 995, 1012, 1036, 1131, 1154, 1177, 1181, 1185, 1188, 1215, 1233, 1243, 1254, 1296, 1326, 1383, 1403, 1447, 1469, 1489, 1498, 1523, 1579, 1593, 1596, 1615, 3063, 3070, 3124, 3168, 3176, 3315
Zero-point energy: 417 kJ/mol
Entropy at 298.15 K (vibrations below 60 cm^-1 counted as 60): 549.2 J/(mol K)
Rotational constants (GHz): 0.599, 0.208, 0.182

NC(=O)C(=O)CCC(=O)C1CC1, C8H11NO3:

Frequencies (harmonic, cm-1): 21, 33, 52, 65, 99, 181, 202, 249, 271, 296, 315, 356, 394, 437, 525, 558, 597, 632, 646, 715, 759, 780, 819, 839, 882, 910, 960, 988, 1039, 1055, 1085, 1096, 1106, 1118, 1121, 1128, 1200, 1217, 1225, 1252, 1360, 1376, 1426, 1437, 1442, 1453, 1462, 1501, 1602, 1756, 1764, 1783, 3047, 3060, 3091, 3121, 3153, 3155, 3189, 3246, 3259, 3602, 3746
Zero-point energy: 486 kJ/mol
Entropy at 298.15 K (vibrations below 60 cm^-1 counted as 60): 467.6 J/(mol K)
Rotational constants (GHz): 2.338, 0.433, 0.415

C1CC[C@]23CCCC[C@@H]2COCCC[C@H]3C1, C15H26O:

Frequencies (harmonic, cm-1): 103, 106, 127, 179, 205, 212, 245, 265, 270, 297, 308, 355, 359, 373, 416, 426, 441, 457, 475, 499, 512, 553, 572, 603, 678, 798, 809, 821, 843, 856, 867, 878, 893, 904, 915, 933, 950, 965, 979, 995, 1010, 1022, 1046, 1068, 1079, 1093, 1099, 1115, 1121, 1123, 1128, 1143, 1164, 1172, 1191, 1206, 1232, 1244, 1252, 1277, 1281, 1296, 1299, 1308, 1311, 1324, 1329, 1344, 1364, 1368, 1372, 1376, 1379, 1388, 1389, 1391, 1392, 1400, 1402, 1411, 1416, 1425, 1480, 1482, 1486, 1493, 1495, 1500, 1501, 1507, 1509, 1513, 1516, 1519, 2976, 3007, 3015, 3016, 3017, 3019, 3020, 3023, 3024, 3027, 3029, 3032, 3033, 3048, 3059, 3061, 3063, 3065, 3070, 3070, 3074, 3075, 3079, 3088, 3090, 3106
Zero-point energy: 1031 kJ/mol
Entropy at 298.15 K (vibrations below 60 cm^-1 counted as 60): 471.5 J/(mol K)
Rotational constants (GHz): 0.637, 0.554, 0.393

COC(CCN)(CC(=O)O)OC, C7H15NO4:

Frequencies (harmonic, cm-1): 67, 76, 89, 96, 113, 123, 142, 187, 205, 236, 248, 275, 295, 322, 372, 378, 406, 449, 557, 616, 640, 715, 766, 788, 792, 862, 884, 909, 978, 1005, 1062, 1092, 1095, 1121, 1143, 1180, 1184, 1189, 1214, 1228, 1243, 1267, 1293, 1306, 1349, 1370, 1380, 1440, 1450, 1460, 1476, 1483, 1486, 1508, 1513, 1522, 1527, 1530, 1662, 1830, 3016, 3036, 3043, 3051, 3058, 3080, 3110, 3111, 3122, 3144, 3151, 3152, 3505, 3567, 3591
Zero-point energy: 610 kJ/mol
Entropy at 298.15 K (vibrations below 60 cm^-1 counted as 60): 489.0 J/(mol K)
Rotational constants (GHz): 1.232, 0.624, 0.529